Isomers, calculated (isolated molecules, 298.15 K)

C6H8BrFN2 (±0.2 kcal/mol)

isomer: relative enthalpy (kcal/mol)
N#C[C@@H]1C[C@@H](CF)N[C@@H]1Br: 1.2
N#C[C@@H]1C[C@H](CF)N[C@@H]1Br: 1.1
N#C[C@@H]1C[C@@H](CF)N[C@H]1Br: 0.2
N#C[C@@H]1C[C@H](CF)N[C@H]1Br: 0.0

C7H7N7O3S (±0.8 kcal/mol)

NS(=O)(=O)COc1c[nH]nc1C#Cc1nnn[nH]1: 93.0
O=C(NCc1nc(O)cc(S)n1)Nc1nnno1: 14.3
NC(=O)n1cnc(S(=O)(=O)Nc2ccncn2)n1: 0.0

C15H18N2O3S (±0.3 kcal/mol)

O=C(Nc1ccccc1)[C@@H]1O[C@@]2(/C=N\O)CC[C@H]2CCS1: 1.6
O=C(Nc1ccccc1)[C@@H]1O[C@@]2(/C=N/O)CC[C@H]2CCS1: 1.4
O=C(Nc1ccccc1)[C@@H]1O[C@@]2(/C=N\O)CC[C@@H]2CCS1: 1.3
O=C(Nc1ccccc1)[C@@H]1O[C@]2(/C=N/O)CC[C@@H]2CCS1: 0.0

C17H21N3O3S (±1 kcal/mol)

C[C@@H]1CCCN(C#Cc2ncno2)[C@@H](C(=O)O[C@@H]2CS[C@H]3C[C@H]32)C1: 75.7
Cc1ccc(/C=N/c2nnc(S(=O)(=O)C3(C)CCCCC3)o2)cc1: 21.9
CCc1ccc(/N=C/c2ccc([C@@H](N)C(=O)OC(C)C)o2)c(S)n1: 0.0